Enthalpies of isomers of C6H8F2O, computed (gas phase, 298.15 K, ±0.4 kcal/mol):

isomer	enthalpy above the lowest of these (kcal/mol)
CC(=O)/C=C(\C)C(F)F	0.0
CCCC(=C=O)C(F)F	8.5
C=CCCC(=O)C(F)F	9.6
C=C/C=C/[C@H](O)C(F)F	14.4
C=C/C=C/OCC(F)F	23.2
C=COCC(=C)C(F)F	26.3
C=COC/C=C/C(F)F	26.6
C=C(C)[C@H]1O[C@H]1C(F)F	27.1